Isomers (calculated, gas phase, 298.15 K, from a machine-learned potential, ±1.4 kJ/mol):

**C8H12O2S**

| isomer | enthalpy above the lowest of these (kJ/mol) |
| --- | --- |
| C=CC[C@H]1C(=O)OC[C@@H]1SC | 0.0 |
| C=CC[C@H]1C(=O)OC[C@H]1SC | 4.4 |

**C14H17N3O5S**

| isomer | enthalpy above the lowest of these (kJ/mol) |
| --- | --- |
| CO[C@@H]1C[C@](S)(OCc2cc(C#N)n([C@H](O)C(=O)NC=O)c2)C1 | 0.0 |
| CO[C@@H]1C[C@@](S)(OCc2cc(C#N)n([C@H](O)C(=O)NC=O)c2)C1 | 1.2 |

**C6H7NS**

| isomer | enthalpy above the lowest of these (kJ/mol) |
| --- | --- |
| c1nc2c(s1)CCC2 | 0.0 |
| C=Cc1csc(C)n1 | 18.6 |
| c1nc(C2CC2)cs1 | 75.6 |